Computed conformers (gas phase, atoms numbered as in the SMILES, hydrogens last, machine-learned potential, ±0.004 eV)

CO[C@@H]1C[C@@H]2CCC[C@@H]2C1

| conformer | shape | ΔE (eV) |
| --- | --- | --- |
| 1 | C1-O2-C3-C4 -71° | 0.000 |
| 2 | C1-O2-C3-C4 -171° | 0.004 |
| 3 | C1-O2-C3-C4 -71° | 0.054 |
| 4 | C1-O2-C3-C4 71° | 0.106 |
| 5 | C1-O2-C3-C4 71° | 0.154 |

CO[C@H]1C[C@H]2CCCC[C@]2(C(=O)CCc2cnn[nH]2)C1

| conformer | shape | ΔE (eV) |
| --- | --- | --- |
| 1 | C1-O2-C3-C4 71°; C9-C10-C11-O12 103°; C10-C11-C13-C14 161°; C11-C13-C14-C15 -66°; C13-C14-C15-C16 -102°; C4 on C5 equatorial; C11 on C10 axial; C20 on C10 equatorial; hydrogen bond N19-H···O12 2.19 Å | 0.000 |
| 2 | C1-O2-C3-C4 164°; C9-C10-C11-O12 118°; C10-C11-C13-C14 -174°; C11-C13-C14-C15 -77°; C13-C14-C15-C16 -109°; C4 on C5 equatorial; C11 on C10 axial; C20 on C10 equatorial; hydrogen bond N19-H···O12 2.10 Å | 0.068 |
| 3 | C1-O2-C3-C4 166°; C9-C10-C11-O12 -42°; C10-C11-C13-C14 -166°; C11-C13-C14-C15 66°; C13-C14-C15-C16 100°; C4 on C5 equatorial; C11 on C10 axial; C20 on C10 equatorial; hydrogen bond N19-H···O12 2.18 Å | 0.133 |
| 4 | C1-O2-C3-C4 178°; C9-C10-C11-O12 -64°; C10-C11-C13-C14 155°; C11-C13-C14-C15 -130°; C13-C14-C15-C16 -123°; C4 on C5 equatorial; C11 on C10 axial; C20 on C10 equatorial; hydrogen bond N19-H···O2 1.94 Å | 0.134 |
| 5 | C1-O2-C3-C4 69°; C9-C10-C11-O12 116°; C10-C11-C13-C14 -140°; C11-C13-C14-C15 176°; C13-C14-C15-C16 81°; C4 on C5 equatorial; C11 on C10 axial; C20 on C10 equatorial | 0.174 |

CO[C@H]1C[C@H]2CCCC[C@@]2(C(=O)CCc2cnn[nH]2)C1

| conformer | shape | ΔE (eV) |
| --- | --- | --- |
| 1 | C1-O2-C3-C4 166°; C9-C10-C11-O12 -135°; C10-C11-C13-C14 161°; C11-C13-C14-C15 -68°; C13-C14-C15-C16 -105°; C4 on C5 axial; C11 on C10 axial; C20 on C10 equatorial; hydrogen bond N19-H···O12 2.16 Å | 0.000 |
| 2 | C1-O2-C3-C4 72°; C9-C10-C11-O12 -132°; C10-C11-C13-C14 160°; C11-C13-C14-C15 -67°; C13-C14-C15-C16 -102°; C4 on C5 axial; C11 on C10 axial; C20 on C10 equatorial; hydrogen bond N19-H···O12 2.18 Å | 0.001 |
| 3 | C1-O2-C3-C4 72°; C9-C10-C11-O12 -114°; C10-C11-C13-C14 -156°; C11-C13-C14-C15 63°; C13-C14-C15-C16 96°; hydrogen bond N19-H···O12 2.25 Å | 0.153 |
| 4 | C1-O2-C3-C4 -54°; C9-C10-C11-O12 -134°; C10-C11-C13-C14 163°; C11-C13-C14-C15 -68°; C13-C14-C15-C16 -105°; C4 on C5 axial; C11 on C10 axial; C20 on C10 equatorial; hydrogen bond N19-H···O12 2.17 Å | 0.154 |
| 5 | C1-O2-C3-C4 -54°; C9-C10-C11-O12 19°; C10-C11-C13-C14 -162°; C11-C13-C14-C15 69°; C13-C14-C15-C16 104°; C4 on C5 axial; C11 on C10 axial; C20 on C10 equatorial; hydrogen bond N19-H···O12 2.19 Å | 0.170 |

CO[C@H]1C[C@H]2CCCC[C@H]2[C@H]1S(=O)(=O)c1cncnn1

| conformer | shape | ΔE (eV) |
| --- | --- | --- |
| 1 | C1-O2-C3-C4 74°; C10-C11-S12-O13 -74°; C11-S12-C15-C16 -134°; C4 on C5 axial; C11 on C10 equatorial | 0.000 |
| 2 | C1-O2-C3-C4 77°; C10-C11-S12-O13 -173°; C11-S12-C15-C16 99°; C4 on C5 axial; C11 on C10 equatorial | 0.012 |
| 3 | C1-O2-C3-C4 142°; C10-C11-S12-O13 52°; C11-S12-C15-C16 135°; C4 on C5 axial; C11 on C10 equatorial | 0.054 |
| 4 | C1-O2-C3-C4 66°; C10-C11-S12-O13 -63°; C11-S12-C15-C16 -128° | 0.081 |

CO[C@H]1C[C@@H]2CCCC[C@H]2[C@@H]1S(=O)(=O)c1cncnn1

| conformer | shape | ΔE (eV) |
| --- | --- | --- |
| 1 | C1-O2-C3-C4 82°; C10-C11-S12-O13 -65°; C11-S12-C15-C16 -108°; C4 on C5 equatorial; C11 on C10 equatorial | 0.000 |
| 2 | C1-O2-C3-C4 170°; C10-C11-S12-O13 -46°; C11-S12-C15-C16 -128°; C4 on C5 equatorial; C11 on C10 equatorial | 0.002 |
| 3 | C1-O2-C3-C4 170°; C10-C11-S12-O13 171°; C11-S12-C15-C16 -124°; C4 on C5 equatorial; C11 on C10 equatorial | 0.056 |
| 4 | C1-O2-C3-C4 84°; C10-C11-S12-O13 -178°; C11-S12-C15-C16 -130°; C4 on C5 equatorial; C11 on C10 equatorial | 0.057 |
| 5 | C1-O2-C3-C4 166°; C10-C11-S12-O13 -57°; C11-S12-C15-C16 105°; C4 on C5 equatorial; C11 on C10 equatorial | 0.063 |

CO[C@H]1C[C@H]2CCCCC[C@@]2(N)[C@H](C(=O)Cc2nnno2)C1

| conformer | shape | ΔE (eV) |
| --- | --- | --- |
| 1 | C1-O2-C3-C4 71°; C10-C11-N12-H40 59°; C11-C13-C14-O15 -38°; C13-C14-C16-C17 173°; C14-C16-C17-N18 104°; O2 on C3 axial; C6 on C5 axial; C10 on C11 equatorial; N12 on C11 axial; C14 on C13 equatorial; hydrogen bond N12-H···O15 2.21 Å | 0.000 |
| 2 | C1-O2-C3-C4 162°; C10-C11-N12-H40 59°; C11-C13-C14-O15 -39°; C13-C14-C16-C17 168°; C14-C16-C17-N18 -101°; O2 on C3 axial; C6 on C5 axial; C10 on C11 equatorial; N12 on C11 axial; C14 on C13 equatorial; hydrogen bond N12-H···O15 2.21 Å | 0.027 |
| 3 | C1-O2-C3-C4 153°; C10-C11-N12-H40 56°; C11-C13-C14-O15 -31°; C13-C14-C16-C17 -20°; C14-C16-C17-N18 -83°; O2 on C3 axial; C6 on C5 axial; C10 on C11 equatorial; N12 on C11 axial; C14 on C13 equatorial; hydrogen bond N12-H···O15 2.23 Å | 0.092 |
| 4 | C1-O2-C3-C4 69°; C10-C11-N12-H40 58°; C11-C13-C14-O15 -36°; C13-C14-C16-C17 -47°; C14-C16-C17-N18 -62°; O2 on C3 axial; C6 on C5 axial; C10 on C11 equatorial; N12 on C11 axial; C14 on C13 equatorial; hydrogen bond N12-H···O15 2.22 Å | 0.106 |
| 5 | C1-O2-C3-C4 170°; C10-C11-N12-H40 70°; C11-C13-C14-O15 -69°; C13-C14-C16-C17 -179°; C14-C16-C17-N18 -101° | 0.142 |